Reaction enthalpies from bond strengths (calculated, gas phase, 298.15 K, bond dissociation enthalpies in kcal/mol, machine-learned potential, ±0.6 kcal/mol):

C#CCC=CC(=O)CS + ClCl → O=C(C=CCCl)CS + C#CCl: ΔH -10.1 kcal/mol
  broken: C-C in C#CCC=CC(=O)CS 107.4, Cl-Cl in ClCl 57.8
  formed: C-Cl in O=C(C=CCCl)CS 65.7, C-Cl in C#CCl 109.6

C=CCC(=O)C=CCC(C)(C)C + CCl → CC=CCC(C)(C)C + C=CCC(=O)Cl: ΔH -5.0 kcal/mol
  broken: C-C in C=CCC(=O)C=CCC(C)(C)C 97.1, C-Cl in CCl 83.6
  formed: C-C in CC=CCC(C)(C)C 101.5, C-Cl in C=CCC(=O)Cl 84.2